Calculated tautomeric equilibria (gas phase, 298.15 K, ±0.3 to 0.7 kcal/mol):

tautomer A	tautomer B	ΔH (A to B) (kcal/mol)	ΔG (A to B) (kcal/mol)	B at equilibrium (%)
O=CCC(=NO)c1cccs1	OC=CC(=NO)c1cccs1	1.9	3.0	<1
O=CCC(=NO)c1cccs1	O=NC(C=CO)c1cccs1	26.5	27.0	<1
O=CCC(=NO)c1cccs1	O=CC=C(NO)c1cccs1	5.0	6.3	<1
O=CCC(=NO)c1cccs1	O=CCC(N=O)c1cccs1	19.4	19.2	<1
O=[N+]([O-])CC=NO	[O-][N+](O)=CC=NO	6.5	6.9	<1
O=[N+]([O-])CC=NO	O=NCC=[N+]([O-])O	26.5	26.0	<1
O=[N+]([O-])CC=NO	O=NCC[N+](=O)[O-]	14.6	14.6	<1
O=[N+]([O-])CC=NO	[O-][N+](O)=C=CNO	46.9	48.4	<1
O=[N+]([O-])c1ccc(C(CC2CC2)=NO)cc1	O=NC(CC1CC1)c1ccc([N+](=O)[O-])cc1	17.9	17.2	<1
OCC(=NO)C(F)(F)F	O=NC(CO)C(F)(F)F	14.0	13.8	<1
OCC(=NO)c1cccs1	O=NC(CO)c1cccs1	19.6	19.3	<1
OCC(O)=NO	OC=C(O)NO	18.7	19.0	<1
OCC(O)=NO	O=CC(O)NO	10.2	11.1	<1
OCC(O)=NO	O=NC(O)CO	21.3	21.9	<1
OCC(O)=NO	O=C(CO)NO	-2.5	-2.0	97
ON=C(CB(O)O)C1CCC1	O=NC(CB(O)O)C1CCC1	21.1	20.6	<1
ON=C(CC1CCC1)c1ccc(F)cc1	O=NC(CC1CCC1)c1ccc(F)cc1	17.7	17.1	<1